Geometry, calculated (gas phase, Å, at the energy minimum):

O=Cc1cccc(C(=O)NCS)c1, C9H9NO2S:

Rotational constants (GHz): 1.308, 0.346, 0.290

22
C9H9NO2S
O -1.721 0.379 3.522
C 0.438 -0.312 -0.070
H 0.859 2.888 -2.519
O 1.515 0.534 -2.012
C 0.630 0.670 -1.183
H 0.071 -2.975 2.713
H 0.050 1.092 -4.081
H -1.205 -1.491 4.057
N -0.228 1.728 -1.212
H -0.731 0.948 1.252
C -1.169 -0.676 3.313
H 1.612 -1.760 -1.108
H -1.098 1.643 -0.717
C 0.178 -2.236 1.929
C -0.178 2.634 -2.329
H 1.369 -3.496 0.660
C -0.282 -0.022 1.081
C 1.040 -1.566 -0.212
H -0.731 3.535 -2.081
C -0.412 -0.985 2.081
S -0.914 1.994 -3.865
C 0.907 -2.527 0.780

C=C(C)/C=C\C=C/OC, C8H12O:

Rotational constants (GHz): 5.784, 0.592, 0.541

21
C8H12O
H -1.641 1.704 1.243
C 0.640 -0.648 2.515
C -0.892 0.926 1.144
H -1.104 1.115 -0.904
C 0.270 -0.280 -4.207
O -0.153 0.010 -2.886
H -0.407 0.244 -4.873
H -1.656 1.746 3.511
H 0.302 -1.562 2.027
H 1.272 -1.366 -2.278
C -0.575 0.582 -0.124
C -0.401 0.431 2.428
C -0.906 0.968 3.552
H 1.289 0.071 -4.374
H 0.976 -0.982 0.056
C 0.372 -0.397 -0.616
H 1.568 -0.338 2.034
H -0.579 0.638 4.528
H 0.216 -1.351 -4.405
C 0.553 -0.634 -1.926
H 0.856 -0.877 3.556

C=C(C)/C=C\C=C\OC, C8H12O:

Rotational constants (GHz): 3.925, 0.688, 0.590

21
C8H12O
C 0.047 1.659 0.984
H 0.012 2.443 1.732
C -0.418 -3.385 -0.446
H -0.458 0.713 -1.706
H -1.124 -2.813 -1.050
H 0.599 -3.063 -0.676
H 0.595 4.138 0.326
C -0.289 -0.852 0.730
O -0.695 -3.226 0.933
H -0.525 -4.443 -0.657
H -0.068 -0.901 -0.322
H 0.923 3.858 -1.473
C -0.607 -1.968 1.410
H -0.478 0.346 2.488
C 0.654 3.452 -0.508
C 0.494 1.213 -1.526
C 0.404 2.141 -0.348
H -0.833 -1.941 2.467
C -0.242 0.417 1.431
H 1.249 0.443 -1.365
H 0.761 1.770 -2.421